Isomers of C8H11NO3 (calculated, isolated molecules, 298.15 K, ±0.2 kcal/mol):

isomer	enthalpy above the lowest of these (kcal/mol)
C=CC/C=N\C(=O)CC(=O)OC	0.2
C=CC/C=N/C(=O)CC(=O)OC	0.0